Calculated enthalpies of isomers of C13H18N6O3S (gas phase, 298.15 K, ±0.014 eV)

isomer                                               enthalpy above the lowest of these (eV)
COc1ncnc(NC(=O)[C@@]23CSCN[C@@H]2CC[C@H]3C(N)=O)n1   0.054
COc1ncnc(NC(=O)[C@@]23CSCN[C@H]2CC[C@H]3C(N)=O)n1    0.199
COc1ncnc(NC(=O)[C@@]23CSCN[C@H]2CC[C@@H]3C(N)=O)n1   0.000
COc1ncnc(NC(=O)[C@@]23CSCN[C@@H]2CC[C@@H]3C(N)=O)n1  0.025